**Computed reaction enthalpies from bond strengths (gas phase, 298.15 K, bond dissociation enthalpies in kJ/mol, machine-learned potential, ±2 kJ/mol)**

C=CCC(C)(OC)OC + C (methane) -> CC (ethane) + C=CCC(C)(O)OC
Broken: C-O in C=CCC(C)(OC)OC 347.6, C-H in C (methane) 438.0
Formed: C-C in CC (ethane) 376.5, O-H in C=CCC(C)(O)OC 449.5
ΔH = 785.6 - 826.0 = -40.4 kJ/mol

FC(F)(F)c1ccc(C2CC2)[nH]1 + F (hydrogen fluoride) -> FC1CC1 (fluorocyclopropane) + FC(F)(F)c1ccc[nH]1
Broken: C-C in FC(F)(F)c1ccc(C2CC2)[nH]1 505.5, F-H in F (hydrogen fluoride) 570.3
Formed: C-F in FC1CC1 (fluorocyclopropane) 501.2, C-H in FC(F)(F)c1ccc[nH]1 501.8
ΔH = 1075.8 - 1003.0 = 72.8 kJ/mol